# Bonds broken and formed (computed, gas phase, 298.15 K, bond dissociation enthalpies in kJ/mol, ±2 kJ/mol)

CC(=O)Oc1cc(C(N)=O)[nH]n1 + S → CC(=O)S + NC(=O)c1cc(O)n[nH]1
Broken: C-O in CC(=O)Oc1cc(C(N)=O)[nH]n1 316, S-H in S 380
Formed: C-S in CC(=O)S 310, O-H in NC(=O)c1cc(O)n[nH]1 370
ΔH = 696 - 680 = 16 kJ/mol

CC(=O)Oc1cc(F)n[nH]1 + Br → CC(=O)Br + Oc1cc(F)n[nH]1
Broken: C-O in CC(=O)Oc1cc(F)n[nH]1 279, Br-H in Br 365
Formed: C-Br in CC(=O)Br 290, O-H in Oc1cc(F)n[nH]1 323
ΔH = 644 - 613 = 31 kJ/mol